## Electron affinities of radicals (computed, gas phase, 298.15 K, machine-learned potential, ±1.8 kJ/mol)

radical: anion | electron affinity (kJ/mol)
O=C(O)C(=O)[CH]S: O=C(O)C(=O)[CH-]S | 263.1
O=C(O)C(=O)C[S]: O=C(O)C(=O)C[S-] | 290.3